**Computed bond dissociation enthalpies (isolated molecules, 298.15 K, from a machine-learned potential, ±2 kJ/mol)**

NC1CCN(C=O)C(=O)C1:

bond	radicals formed	bond dissociation enthalpy (kJ/mol)
C-N	[NH2] + O=CN1CC[CH]CC1=O	358.3
C-N	NC1CC[N]C(=O)C1 + [CH]=O	415.2
N-H	[NH]C1CCN(C=O)C(=O)C1 + [H]	425.1
C-H	N[C]1CCN(C=O)C(=O)C1 + [H]	382.6
C-H	NC1[CH]CN(C=O)C(=O)C1 + [H]	421.1
C-H	NC1C[CH]N(C=O)C(=O)C1 + [H]	391.9
C-H	NC1CCN([C]=O)C(=O)C1 + [H]	407.0
C-H	NC1[CH]C(=O)N(C=O)CC1 + [H]	393.2

CC#Cc1cnco1:

bond	radicals formed	bond dissociation enthalpy (kJ/mol)
C-C	[CH3] + [C]#Cc1cnco1	508.7
C-C	[C]#CC + [c]1cnco1	619.9
C-H	[CH2]C#Cc1cnco1 + [H]	368.5
C-H	CC#Cc1[c]nco1 + [H]	500.2
C-H	CC#Cc1cn[c]o1 + [H]	496.2